Computed geometry and vibrations (gas phase, Å, at the energy minimum)

CC[C@@H]1C[C@H](Cl)CO1, C6H11ClO:

Vibrational wavenumbers, cm⁻¹: 34, 112, 161, 210, 231, 332, 360, 397, 448, 638, 701, 767, 793, 821, 912, 949, 963, 998, 1017, 1074, 1083, 1116, 1140, 1157, 1227, 1241, 1262, 1304, 1306, 1327, 1337, 1351, 1394, 1416, 1424, 1485, 1490, 1505, 1511, 1516, 2978, 2996, 3033, 3041, 3068, 3081, 3113, 3131, 3135, 3135, 3136
Zero-point energy: 432.8 kJ/mol
Entropy at 298.15 K (vibrations below 60 cm^-1 counted as 60): 378.2 J/(mol K)
Rotational constants (GHz): 2.818, 1.132, 1.036

19
C6H11ClO
C -0.878 -1.126 -2.182
C -0.503 0.153 -1.450
C -0.591 0.007 0.055
C -0.132 1.254 0.839
C 1.123 0.793 1.570
Cl 2.591 1.098 0.587
C 0.873 -0.698 1.688
O 0.274 -1.061 0.464
H -0.811 -0.993 -3.260
H -1.899 -1.427 -1.943
H -0.213 -1.937 -1.894
H -1.165 0.969 -1.748
H 0.517 0.451 -1.701
H -1.617 -0.258 0.337
H -0.881 1.548 1.574
H 0.063 2.103 0.189
H 1.286 1.286 2.522
H 1.775 -1.287 1.823
H 0.189 -0.874 2.530

CC[C@@H]1C[C@@H](NC(C)=O)CO1, C8H15NO2:

Vibrational wavenumbers, cm⁻¹: 28, 47, 55, 92, 105, 125, 197, 229, 245, 324, 368, 437, 441, 459, 466, 608, 640, 688, 756, 780, 840, 918, 925, 931, 953, 973, 1010, 1036, 1046, 1060, 1066, 1112, 1125, 1138, 1187, 1217, 1250, 1270, 1288, 1302, 1315, 1341, 1359, 1380, 1392, 1409, 1414, 1418, 1479, 1481, 1494, 1495, 1506, 1516, 1525, 1546, 1743, 3016, 3024, 3033, 3041, 3056, 3057, 3069, 3111, 3114, 3122, 3130, 3135, 3137, 3154, 3635
Zero-point energy: 600.4 kJ/mol
Entropy at 298.15 K (vibrations below 60 cm^-1 counted as 60): 459.3 J/(mol K)
Rotational constants (GHz): 2.458, 0.533, 0.528

26
C8H15NO2
C 3.017 -2.019 -0.631
C 2.430 -0.645 -0.913
C 1.007 -0.503 -0.408
C 0.375 0.860 -0.719
C -0.339 1.220 0.583
N -1.625 0.560 0.704
C -2.718 1.025 0.044
C -3.962 0.180 0.158
O -2.692 2.062 -0.598
C 0.623 0.620 1.588
O 0.968 -0.641 1.029
H 2.445 -2.796 -1.140
H 4.049 -2.086 -0.972
H 2.994 -2.230 0.437
H 3.037 0.133 -0.443
H 2.431 -0.444 -1.988
H 0.398 -1.319 -0.807
H -0.308 0.837 -1.565
H 1.152 1.598 -0.924
H -0.487 2.290 0.697
H -1.646 -0.361 1.105
H -4.160 -0.279 -0.809
H -3.879 -0.600 0.912
H -4.800 0.829 0.397
H 0.187 0.447 2.570
H 1.503 1.261 1.694